Reaction thermochemistry (computed, gas phase, 298.15 K, machine-learned potential, ±0.6 kcal/mol)

| reaction | type | reaction enthalpy (kcal/mol) | ΔG (kcal/mol) |
| --- | --- | --- | --- |
| CC(C)C1CC1C=CF + Br → CC(C)C1CC1CC(F)Br | addition of hydrogen bromide to the C=C bond | -16.9 | -6.0 |
| CC(C)C1CC1C=CF + Cl → CC(C)C1CC1CC(F)Cl | addition of hydrogen chloride to the C=C bond | -15.9 | -5.1 |
| CC(C)C1CC1C=CF + [H][H] → CC(C)CCCC=CF | opening of the three-membered ring with hydrogen | -32.3 | -24.6 |
| CC(C)C1CC1C=CF + Br → CC(C)C1CC1C(Br)CF | addition of hydrogen bromide to the C=C bond | -16.9 | -5.9 |
| CC(C)C1CC1C=CF + [H][H] → CC(C)C1CC1CCF | hydrogenation of the C=C bond | -28.1 | -19.4 |
| CC(C)C1CC1C=CF + Cl → CC(C)C1CC1C(Cl)CF | addition of hydrogen chloride to the C=C bond | -14.5 | -3.6 |
| CC(C)C1CC1C=CF + [H][H] → CC(C)CC(C)C=CF | opening of the three-membered ring with hydrogen | -34.2 | -26.1 |
| CC(C)C1CC1C=CF + BrBr → CC(C)C1CC1C(Br)C(F)Br | addition of bromine to the C=C bond | -26.4 | -14.6 |